Computed tautomers (isolated molecules, 298.15 K, ±1.4 to 3 kJ/mol)

{"tautomer_a": "O=C(Cc1ccncc1)Cc1ccco1", "tautomer_b": "OC(=Cc1ccco1)C=C1C=CNC=C1", "delta_h_a_to_b_kj_per_mol": 76, "delta_g_a_to_b_kj_per_mol": 76, "b_at_equilibrium": "<1"}
{"tautomer_a": "O=C(Cc1ccncc1)Cc1ccco1", "tautomer_b": "OC(=Cc1ccco1)Cc1ccncc1", "delta_h_a_to_b_kj_per_mol": 14, "delta_g_a_to_b_kj_per_mol": 15, "b_at_equilibrium": "<1"}
{"tautomer_a": "O=C(Cc1ccncc1)Cc1ccco1", "tautomer_b": "OC(=Cc1ccncc1)Cc1ccco1", "delta_h_a_to_b_kj_per_mol": 29, "delta_g_a_to_b_kj_per_mol": 30, "b_at_equilibrium": "<1"}
{"tautomer_a": "O=C(Cc1ccncc1)Cc1ccco1", "tautomer_b": "O=C(C=C1C=CNC=C1)Cc1ccco1", "delta_h_a_to_b_kj_per_mol": 49, "delta_g_a_to_b_kj_per_mol": 48, "b_at_equilibrium": "<1"}
{"tautomer_a": "C#CC(O)C(=O)OCC(C)=O", "tautomer_b": "C#CC(O)=C(O)OC=C(C)O", "delta_h_a_to_b_kj_per_mol": 119, "delta_g_a_to_b_kj_per_mol": 118, "b_at_equilibrium": "<1"}
{"tautomer_a": "C#CC(O)C(=O)OCC(C)=O", "tautomer_b": "C#CC(=O)C(O)OCC(=C)O", "delta_h_a_to_b_kj_per_mol": 104, "delta_g_a_to_b_kj_per_mol": 105, "b_at_equilibrium": "<1"}
{"tautomer_a": "C#CC(O)C(=O)OCC(C)=O", "tautomer_b": "C#CC(=O)C(O)OC=C(C)O", "delta_h_a_to_b_kj_per_mol": 86, "delta_g_a_to_b_kj_per_mol": 87, "b_at_equilibrium": "<1"}
{"tautomer_a": "C#CC(O)C(=O)OCC(C)=O", "tautomer_b": "C#CC(O)C(=O)OC=C(C)O", "delta_h_a_to_b_kj_per_mol": 36, "delta_g_a_to_b_kj_per_mol": 36, "b_at_equilibrium": "<1"}
{"tautomer_a": "O=C(CF)N=Cc1ccc(C(F)(F)F)cc1", "tautomer_b": "OC(=CF)N=Cc1ccc(C(F)(F)F)cc1", "delta_h_a_to_b_kj_per_mol": 39, "delta_g_a_to_b_kj_per_mol": 42, "b_at_equilibrium": "<1"}
{"tautomer_a": "CC(=O)NC1CCCCC1Cl", "tautomer_b": "C=C(O)NC1CCCCC1Cl", "delta_h_a_to_b_kj_per_mol": 108, "delta_g_a_to_b_kj_per_mol": 112, "b_at_equilibrium": "<1"}
{"tautomer_a": "CC(=O)NC1CCCCC1Cl", "tautomer_b": "CC(O)=NC1CCCCC1Cl", "delta_h_a_to_b_kj_per_mol": 53, "delta_g_a_to_b_kj_per_mol": 54, "b_at_equilibrium": "<1"}
{"tautomer_a": "C=CC(O)C(=O)O", "tautomer_b": "C=CC(O)=C(O)O", "delta_h_a_to_b_kj_per_mol": 80, "delta_g_a_to_b_kj_per_mol": 79, "b_at_equilibrium": "<1"}
{"tautomer_a": "C=CC(O)C(=O)O", "tautomer_b": "C=CC(=O)C(O)O", "delta_h_a_to_b_kj_per_mol": 54, "delta_g_a_to_b_kj_per_mol": 53, "b_at_equilibrium": "<1"}
{"tautomer_a": "C[Si](C)(C)c1cc(=O)[nH]c(=O)[nH]1", "tautomer_b": "C[Si](C)(C)c1cc(=O)[nH]c(O)n1", "delta_h_a_to_b_kj_per_mol": 49, "delta_g_a_to_b_kj_per_mol": 49, "b_at_equilibrium": "<1"}
{"tautomer_a": "C[Si](C)(C)c1cc(=O)[nH]c(=O)[nH]1", "tautomer_b": "C[Si](C)(C)C1=NC(=O)N=C(O)C1", "delta_h_a_to_b_kj_per_mol": 136, "delta_g_a_to_b_kj_per_mol": 134, "b_at_equilibrium": "<1"}
{"tautomer_a": "C[Si](C)(C)c1cc(=O)[nH]c(=O)[nH]1", "tautomer_b": "C[Si](C)(C)c1cc(O)[nH]c(=O)n1", "delta_h_a_to_b_kj_per_mol": 96, "delta_g_a_to_b_kj_per_mol": 95, "b_at_equilibrium": "<1"}
{"tautomer_a": "C[Si](C)(C)c1cc(=O)[nH]c(=O)[nH]1", "tautomer_b": "C[Si](C)(C)c1cc(O)nc(O)n1", "delta_h_a_to_b_kj_per_mol": 57, "delta_g_a_to_b_kj_per_mol": 58, "b_at_equilibrium": "<1"}